## Geometry (calculated, isolated molecules, Å, at the energy minimum)

33
C10H19N3O
H -1.8086 -1.4262 1.0356
O 2.1580 -1.3649 -2.3430
C 1.5062 -0.5752 -3.0064
H 0.4563 -1.7326 3.7119
H 0.6072 1.5501 1.4422
H -2.4148 0.1707 3.0205
C -0.6213 -0.7689 -0.6218
C 0.1792 -1.3286 1.7282
C -1.3511 0.6344 1.3572
H -2.3077 0.8927 0.8928
H -0.2362 -1.7432 -0.9281
C 1.6266 -0.5070 -4.5093
H 2.6694 -0.3327 -4.7629
H 1.3445 0.0972 -0.5353
H 1.0120 0.2719 -4.9554
H 0.0721 0.8795 -3.0358
H -1.5388 -0.5868 -1.1911
H -0.7598 0.0599 4.6099
H -0.7209 2.6749 1.2533
C -0.3464 1.7028 0.9331
H -1.0416 1.9075 -1.0965
N -0.2499 -1.3083 3.1242
H 1.1022 -0.7509 1.5737
H 1.3411 -1.4717 -4.9226
C 0.3863 0.3108 -1.0107
N 0.6390 0.3029 -2.4404
N -1.5668 0.6835 2.8091
H 0.3874 -2.3564 1.4309
C -0.4902 0.0662 3.5556
H 0.6196 2.4440 -0.8554
H 0.4034 0.6929 3.4389
C -0.1060 1.6802 -0.5717
C -0.9504 -0.7687 0.8693

Structure: CC(=O)N[C@H]1CC[C@@H]2NCNC[C@@H]2C1

43
C16H23NO3
H 2.1363 0.7964 1.0472
C -0.3294 -0.7352 -0.2508
H -0.3334 0.8060 -2.6886
H 0.4666 0.3142 2.4444
C -0.1043 1.3397 -1.7698
O 2.9421 -1.2630 -1.1859
C 0.3468 -0.7171 2.1126
H 0.4342 -1.1113 -2.2814
N 2.0256 -0.0008 0.4479
C -0.8098 0.7206 -0.5546
H -1.8656 0.6150 -0.8097
H -2.0127 -0.7141 -2.5290
O -1.4811 3.0869 2.2163
H 4.1032 1.4503 0.2641
H 1.2663 -1.8927 0.5358
H 0.2211 4.2247 2.4993
H 1.2521 2.7326 0.4705
H -1.7791 -0.2305 2.2749
O -2.6426 -1.4873 0.1119
H 0.9782 1.3402 -1.6459
C -2.6750 -2.1998 -1.1253
C -0.7768 1.7305 0.5656
H -1.4149 -1.8838 2.7450
H -0.4315 2.3716 -1.8925
C 0.2819 2.6399 0.9273
C -1.1515 -1.0873 2.0522
H 4.1051 1.1985 -1.4918
C -0.1985 3.4189 1.9260
H -2.4700 -3.2575 -0.9182
H 0.9051 -1.3495 2.8007
H -2.8226 1.7074 1.4484
C -1.3291 -1.5322 0.6123
H -3.6927 -2.1139 -1.4996
C 4.1358 0.7006 -0.5243
H -1.6532 -2.3641 -2.9933
C -1.6674 -1.6756 -2.1462
H 0.1373 -2.5291 -1.3192
H 5.0720 0.1518 -0.4635
H -0.9871 -2.5784 0.5601
C 0.8955 -0.8741 0.6740
C 2.9950 -0.2862 -0.4567
C -0.2564 -1.5379 -1.5584
C -1.8157 2.0757 1.3680

Structure: CC(=O)N[C@H]1CC[C@H]2OCCC[C@@]21[C@H](C)c1ccoc1

43
C16H23NO3
H 1.7304 1.2361 1.4683
C 1.1782 -0.8137 -0.2836
H 2.2226 -0.5018 -0.2662
H -2.4147 0.7042 4.2544
C -0.4630 -1.8070 -1.8281
C 0.9658 -1.9786 -1.2717
C -2.0763 0.8566 3.2463
C 0.8431 0.8916 -2.0840
H -1.1236 -0.0584 -3.8569
H 0.1862 -1.9547 3.4086
H -3.0351 1.2151 0.2423
H -1.5636 -0.7727 -0.2970
H -0.0420 -0.9100 1.4760
H 1.2528 0.0857 -2.6958
C -2.4088 1.1409 1.1136
H 1.9875 2.2772 0.0740
C -1.4012 0.7510 -3.1737
H 0.0879 1.0177 3.2197
O -1.9380 0.2199 -1.9716
H -0.4469 2.2683 -0.3977
H 1.3031 -3.3384 3.3863
H 1.0548 2.8658 1.4444
C 0.2445 0.2974 -0.7921
H 1.6807 1.5457 -1.8416
H 0.2314 1.9538 -3.8609
H 1.1151 -2.9234 -0.7563
N 0.8233 -1.2175 1.0678
H 1.7066 -1.9349 -2.0684
H -1.1098 -2.6458 -1.5810
C -0.8497 1.0149 2.6914
C 1.2116 -2.2680 3.2211
C -0.0289 1.4622 0.2064
C 1.6780 -1.9537 1.8200
C 1.2638 1.9885 0.8331
O 2.7612 -2.3258 1.3972
C -0.2009 1.6399 -2.9092
H 1.8736 -1.7663 3.9249
H -0.4498 -1.7291 -2.9133
C -1.0595 1.1977 1.2777
H -0.5300 2.5442 -2.3960
H -2.2150 1.3079 -3.6332
O -3.0423 0.9293 2.2979
C -1.0032 -0.5122 -1.1930

Structure: CC(=O)N[C@H]1CC[C@@H]2OCCC[C@]12[C@H](C)c1ccoc1

32
C10H18N2O2
H 2.3704 1.0367 1.6297
H -0.1305 1.1854 2.1503
H 2.9236 -0.1801 0.4646
C -0.8139 1.0937 -1.0580
H -1.8155 2.1507 0.4972
H 0.6265 -0.9397 0.1254
H 1.3251 1.0341 -1.2614
H -2.8666 1.0721 -0.4028
C -0.4821 -0.2217 -3.1044
H -1.0704 -1.3397 -4.8089
C 0.7793 0.0410 0.5861
H -1.4886 -0.8922 -1.4614
C -0.7213 -1.5398 -3.7997
N 2.1830 -1.0019 2.2389
H 1.3046 0.2641 3.7006
O -0.1098 -0.7992 2.6844
C 2.1632 0.0366 1.2145
H -2.3956 0.2307 1.9243
C -1.6684 0.1020 1.1226
O 0.1577 0.6773 -3.6250
C 0.5940 1.1319 -0.4584
H -1.8126 -0.9079 0.7284
H -0.9281 1.9400 -1.7347
H -1.4405 -2.1726 -3.2837
C 1.1774 -0.7347 3.2458
H 0.2279 -2.0673 -3.8732
H 1.2276 -1.4948 4.0210
H 0.7469 2.1130 0.0026
C -1.8735 1.1610 0.0391
N -1.0161 -0.1027 -1.8619
C -0.2668 0.1947 1.6838
H 3.0931 -1.0706 2.6739

Structure: CC(=O)N[C@H]1CC[C@H]2OCNC[C@@H]2C1

32
C10H18N2O2
H 0.0255 1.1599 -1.5447
H -0.0556 -0.5634 -1.9017
H -1.0491 -2.1556 -0.1839
C -1.0219 -0.0133 -0.0819
C 0.1024 0.1661 -1.1005
C -4.1542 1.4061 -1.6966
H 1.2277 1.2778 1.2139
H -4.6309 0.4296 -1.7489
N -2.3238 0.1528 -0.7016
H -1.7370 -1.5007 1.3005
H 3.9546 0.8150 0.2960
H 0.5145 -2.5234 1.7256
H 4.2180 -0.6749 2.0515
O -2.2531 2.4081 -0.6479
C 0.4259 -1.5399 1.2642
H -4.8134 2.1069 -1.1920
C 3.2232 -0.4320 1.6899
C 1.9419 1.1072 0.4051
C -2.8316 1.3838 -0.9705
N 3.2415 0.8339 1.0153
H 0.5024 -0.8026 2.0650
O 2.8435 -1.5349 0.8719
C 1.5661 -1.3682 0.2638
C -0.9272 -1.3787 0.5799
H 2.2159 -0.1020 -1.3142
H -2.8016 -0.6585 -1.0507
H 1.9987 2.0348 -0.1639
C 1.4900 -0.0405 -0.4977
H 2.5430 -0.3487 2.5419
H -0.9463 0.7653 0.6788
H 1.4976 -2.1848 -0.4598
H -3.9867 1.7748 -2.7069

Structure: CC(=O)N[C@H]1CC[C@@H]2OCNC[C@@H]2C1

29
C8H16BNO3
H 0.4203 -1.0003 -4.0327
C 0.8692 -0.2685 -1.5377
H -0.0568 -3.4238 -0.3986
H 1.8915 -0.2970 -1.1332
H -1.7112 0.1902 2.0266
H 0.3635 1.5150 -0.3779
C 0.0105 -0.2016 0.8383
O 1.3186 1.8121 -3.0035
H 1.3596 -2.5079 0.0850
H -1.5245 3.3290 2.9888
C -0.3479 1.6717 2.3812
B 0.9541 0.5019 -2.9241
C -1.2936 2.3311 3.3543
H -0.7866 2.4360 4.3104
C 0.3757 -1.7134 -1.6494
C 0.3385 -2.4128 -0.2937
H -0.4669 -2.1177 1.6926
H -0.6345 -1.7161 -2.0758
O 0.6750 -0.0827 -4.1230
O 0.7486 2.1421 2.1255
H -1.5391 -1.6102 0.3881
H 1.5027 2.2009 -2.1487
N -0.7883 0.5213 1.8111
C 0.0086 0.4935 -0.5199
H -2.2187 1.7765 3.4959
H -1.0249 0.5544 -0.8785
H 1.0375 -0.2083 1.2123
H 1.0125 -2.2848 -2.3300
C -0.4936 -1.6305 0.7163

Structure: CC(=O)N[C@H]1CCC[C@@H](B(O)O)C1